Conformers, calculated (gas phase, atoms numbered as in the SMILES, hydrogens last, machine-learned potential, ±0.4 kJ/mol)

**CNC(=O)[C@H](N)CF**

conformer: shape, relative energy (kJ/mol)
1: C1-N2-C3-O4 1°; N2-C3-C5-N6 15°; C3-C5-N6-H14 -160°; C3-C5-C7-F8 -176°; hydrogen bond N2-H···N6 2.16 Å, 0.00
2: C1-N2-C3-O4 0°; N2-C3-C5-N6 -12°; C3-C5-N6-H14 -88°; C3-C5-C7-F8 74°, 0.34
3: C1-N2-C3-O4 1°; N2-C3-C5-N6 -20°; C3-C5-N6-H14 166°; C3-C5-C7-F8 -176°, 0.59
4: C1-N2-C3-O4 3°; N2-C3-C5-N6 99°; C3-C5-N6-H14 52°; C3-C5-C7-F8 66°, 13.20
5: C1-N2-C3-O4 3°; N2-C3-C5-N6 -174°; C3-C5-N6-H14 50°; C3-C5-C7-F8 59°, 17.77

**CS[C@H](NC(C)=O)c1ccccc1**

1: C1-S2-C3-N4 -59°; S2-C3-N4-C5 107°; C3-N4-C5-C6 178°; S2-C3-C8-C9 -125°, 0.00
2: C1-S2-C3-N4 176°; S2-C3-N4-C5 136°; C3-N4-C5-C6 174°; S2-C3-C8-C9 48°, 6.12
3: C1-S2-C3-N4 80°; S2-C3-N4-C5 154°; C3-N4-C5-C6 -170°; S2-C3-C8-C9 -72°, 6.91
4: C1-S2-C3-N4 73°; S2-C3-N4-C5 97°; C3-N4-C5-C6 -170°; S2-C3-C8-C9 -50°, 8.10
5: C1-S2-C3-N4 -66°; S2-C3-N4-C5 165°; C3-N4-C5-C6 -14°; S2-C3-C8-C9 -74°, 10.02

**CC(C)(C)[C@H](Br)C[SiH3]**

1: C1-C2-C5-Br6 -59°; C2-C5-C7-Si8 -177°, 0.00
2: C1-C2-C5-Br6 -66°; C2-C5-C7-Si8 61°, 8.73

**CC(=O)OCC(=O)NC[SiH3]**

1: C1-C2-O4-C5 180°; C2-O4-C5-C6 -178°; O4-C5-C6-O7 -179°; C5-C6-N8-C9 -178°; C6-N8-C9-Si10 101°, 0.00
2: C1-C2-O4-C5 -176°; C2-O4-C5-C6 -88°; O4-C5-C6-O7 -107°; C5-C6-N8-C9 -175°; C6-N8-C9-Si10 96°; hydrogen bond N8-H···O3 2.04 Å, 0.31
3: C1-C2-O4-C5 -176°; C2-O4-C5-C6 -88°; O4-C5-C6-O7 -115°; C5-C6-N8-C9 180°; C6-N8-C9-Si10 -91°; hydrogen bond N8-H···O3 2.04 Å, 0.77
4: C1-C2-O4-C5 -175°; C2-O4-C5-C6 -88°; O4-C5-C6-O7 -114°; C5-C6-N8-C9 -179°; C6-N8-C9-Si10 -139°; hydrogen bond N8-H···O3 2.03 Å, 1.51
5: C1-C2-O4-C5 179°; C2-O4-C5-C6 94°; O4-C5-C6-O7 -175°; C5-C6-N8-C9 176°; C6-N8-C9-Si10 -100°, 2.69